Calculated isomers (isolated molecules, 298.15 K, ±0.011 eV):

C9H9F3O

isomer,relative enthalpy (eV)
C#C[C@H](C=C)OC/C=C/C(F)(F)F,0.000
C#C[C@H](C=C)OC/C=C\C(F)(F)F,0.136

C14H24FNO5S2

isomer,relative enthalpy (eV)
CO/N=C/COC(=O)[C@]1(S(=O)(=O)[C@H](C)C(C)(C)C)CCS[C@H]1F,0.000
CO/N=C/COC(=O)[C@]1(S(=O)(=O)[C@H](C)C(C)(C)C)CCS[C@@H]1F,0.022
CO/N=C/COC(=O)[C@]1(S(=O)(=O)[C@@H](C)C(C)(C)C)CCS[C@H]1F,0.043
CO/N=C\COC(=O)[C@]1(S(=O)(=O)[C@H](C)C(C)(C)C)CCS[C@H]1F,0.063

C14H16O2

isomer,relative enthalpy (eV)
CC(=O)OC/C=C/c1cccc(C2CC2)c1,0.000
CC(=O)OC/C=C\c1cccc(C2CC2)c1,0.069

C15H14O

isomer,relative enthalpy (eV)
C=C/C=C(\C#CC)C(=O)c1ccc(C)cc1,0.000
C=C/C=C(/C#CC)C(=O)c1ccc(C)cc1,0.081